# Bond lengths and angles of NC(=O)[C@H]1CC[C@H](C=O)[C@@H]1Cl (calculated, gas phase, atoms numbered as in the SMILES, hydrogens last)

bond	length (Å)
N1-C2	1.356
C2=O3	1.217
C2-C4	1.515
C4-C5	1.545
C5-C6	1.547
C6-C7	1.529
C7-C8	1.513
C8=O9	1.208
C7-C10	1.531
C10-Cl11	1.788
C10-C4	1.524

angle	value (degrees)
N1-C2-O3	122.8
N1-C2-C4	115.8
O3-C2-C4	121.4
C2-C4-C5	112.6
C2-C4-C10	110.7
C5-C4-C10	103.2
C4-C5-C6	106.3
C5-C6-C7	105.9
C6-C7-C8	112.4
C6-C7-C10	101.3
C8-C7-C10	110.6
C7-C8-O9	123.5
C7-C10-Cl11	114.5
C7-C10-C4	104.3